Computed bonds broken and formed (gas phase, 298.15 K, bond dissociation enthalpies in kcal/mol, ±0.6 kcal/mol)

C=CC(CO)CC(C=C)C1CO1 + hydrogen fluoride, F → OCF + C=CCCC(C=C)C1CO1; broken C-C in C=CC(CO)CC(C=C)C1CO1 72.7, F-H in hydrogen fluoride, F 136.3; formed C-F in OCF 116.6, C-H in C=CCCC(C=C)C1CO1 85.4; ΔH 209.0 - 202.0 = 7.0 kcal/mol

C=CC(Cl)CC(C=C)c1ccc(F)cc1 + methane, C → chloromethane, CCl + C=CCCC(C=C)c1ccc(F)cc1; broken Cl-C in C=CC(Cl)CC(C=C)c1ccc(F)cc1 72.2, C-H in methane, C 104.7; formed Cl-C in chloromethane, CCl 83.6, C-H in C=CCCC(C=C)c1ccc(F)cc1 86.3; ΔH 176.9 - 169.9 = 7.0 kcal/mol

C=CC(F)CC(C=C)C(F)(F)F + hydrogen bromide, Br → C=CC(Br)C(F)(F)F + C=CC(C)F; broken C-C in C=CC(F)CC(C=C)C(F)(F)F 78.1, Br-H in hydrogen bromide, Br 87.2; formed C-Br in C=CC(Br)C(F)(F)F 53.6, C-H in C=CC(C)F 103.1; ΔH 165.3 - 156.7 = 8.6 kcal/mol